Isomers (computed, gas phase, 298.15 K)

C15H18N2O5S (±1.4 kJ/mol)

| isomer | relative enthalpy (kJ/mol) |
| --- | --- |
| COC(=O)[C@H]1CO[C@]2(OC(=O)c3cncnc3C)CCS[C@H]2C1 | 14 |
| COC(=O)[C@H]1CO[C@@]2(OC(=O)c3cncnc3C)CCS[C@@H]2C1 | 14 |
| COC(=O)[C@H]1CO[C@@]2(OC(=O)c3cncnc3C)CCS[C@H]2C1 | 14 |
| COC(=O)[C@H]1CO[C@]2(OC(=O)c3cncnc3C)CCS[C@@H]2C1 | 0 |

C6H16N2Si (±0.8 kJ/mol)

| isomer | relative enthalpy (kJ/mol) |
| --- | --- |
| CN(C)CN(C)/C=C\[SiH3] | 15 |
| CN(C)CN(C)/C=C/[SiH3] | 0 |

C8H15NO3 (±0.9 kJ/mol)

| isomer | relative enthalpy (kJ/mol) |
| --- | --- |
| CC(C)[C@H]1COC[C@@H]([N+](=O)[O-])C1 | 3 |
| CC(C)[C@H]1COC[C@H]([N+](=O)[O-])C1 | 0 |

C15H17F (±1.1 kJ/mol)

| isomer | relative enthalpy (kJ/mol) |
| --- | --- |
| Fc1ccc(/C=C(/C2CCC2)C2CC2)cc1 | 0 |
| Fc1ccc(/C=C(\C2CCC2)C2CC2)cc1 | 4 |

C12H11N3O2 (±3 kJ/mol)

| isomer | relative enthalpy (kJ/mol) |
| --- | --- |
| O/N=C/c1ccccc1COc1ccnnc1 | 51 |
| O=C(c1ccnnn1)[C@H]1CCCc2ccoc21 | 0 |

C9H11ClF5NO4S (±1.3 kJ/mol)

| isomer | relative enthalpy (kJ/mol) |
| --- | --- |
| CS(=O)(=O)[C@H](Cl)C(=O)N[C@@H]1[C@H](C(F)F)OC[C@H]1C(F)(F)F | 4 |
| CS(=O)(=O)[C@H](Cl)C(=O)N[C@H]1[C@@H](C(F)(F)F)CO[C@@H]1C(F)F | 11 |
| CS(=O)(=O)[C@H](Cl)C(=O)N[C@H]1[C@@H](C(F)F)OC[C@H]1C(F)(F)F | 5 |
| CS(=O)(=O)[C@H](Cl)C(=O)N[C@H]1[C@H](C(F)F)OC[C@@H]1C(F)(F)F | 0 |

C16H26F3NO (±1.3 kJ/mol)

| isomer | relative enthalpy (kJ/mol) |
| --- | --- |
| C[C@H]1CCC[C@H]2CC[C@@H]3CC[C@@]3(OC(F)(F)F)N[C@H]2CC1 | 13 |
| C[C@H]1CCC[C@@H]2CC[C@H]3CC[C@]3(OC(F)(F)F)N[C@H]2CC1 | 18 |
| C[C@H]1CCC[C@H]2CC[C@@H]3CC[C@]3(OC(F)(F)F)N[C@H]2CC1 | 13 |
| C[C@H]1CCC[C@H]2CC[C@H]3CC[C@@]3(OC(F)(F)F)N[C@H]2CC1 | 0 |

C11H20F2Si (±1 kJ/mol)

| isomer | relative enthalpy (kJ/mol) |
| --- | --- |
| C=C[C@H](C[C@@H](C=C)[Si](C)(C)C)C(F)F | 0 |
| C=C[C@@H](C[C@@H](C=C)C(F)F)[Si](C)(C)C | 3 |